## Bonds broken and formed, calculated (gas phase, 298.15 K, bond dissociation enthalpies in kJ/mol, ±2 kJ/mol)

N#CCNC(=O)CC#N + S (hydrogen sulfide) → N#CCC(=O)S + N#CCN: ΔH 53.8 kJ/mol
  broken: C-N in N#CCNC(=O)CC#N 416.3, S-H in S (hydrogen sulfide) 380.5
  formed: C-S in N#CCC(=O)S 313.4, N-H in N#CCN 429.6

CC(=O)NC(O)C=CC(=O)c1ccc(Cl)cc1 + ClCl (chlorine) → Cl (hydrogen chloride) + CC(=O)NC(O)C=CC(=O)c1ccc(Cl)cc1Cl: ΔH -97.5 kJ/mol
  broken: H-C in CC(=O)NC(O)C=CC(=O)c1ccc(Cl)cc1 467.1, Cl-Cl in ClCl (chlorine) 242.0
  formed: H-Cl in Cl (hydrogen chloride) 431.1, C-Cl in CC(=O)NC(O)C=CC(=O)c1ccc(Cl)cc1Cl 375.5